# Tautomeric equilibria, calculated (isolated molecules, 298.15 K, from a machine-learned potential, ±0.5 kcal/mol)

tautomer A: tautomer B | ΔH (A to B) (kcal/mol) | ΔG (A to B) (kcal/mol)
NC(O)=CC(=O)C=CCO: NC(=O)CC(=O)C=CCO | -2.7 | -3.3
N=C(O)CC(=O)C=CCO: NC(=O)CC(=O)C=CCO | -13.2 | -13.1
NC(=O)C=C(O)C=CCO: NC(=O)CC(=O)C=CCO | 2.1 | 2.2
N=C(O)C=C(O)C=CCO: NC(=O)CC(=O)C=CCO | -14.3 | -15.0
NC(O)=CC(O)=CC=C[N+](=O)[O-]: NC(=O)CC(=O)C=CC[N+](=O)[O-] | -19.7 | -20.3
NC(O)=CC(=O)C=CC=[N+]([O-])O: NC(=O)CC(=O)C=CC[N+](=O)[O-] | -6.3 | -7.4
NC(=O)CC(=O)CC=C[N+](=O)[O-]: NC(=O)CC(=O)C=CC[N+](=O)[O-] | -1.1 | -1.2
N=C(O)C=C(O)C=CC[N+](=O)[O-]: NC(=O)CC(=O)C=CC[N+](=O)[O-] | -10.2 | -11.4
NC(=O)C=CCC(=O)CC(=O)O: NC(=O)CC=CC(=O)CC(=O)O | -1.4 | -1.1
N=C(O)CC=CC(O)=CC(=O)O: NC(=O)CC=CC(=O)CC(=O)O | -8.5 | -9.2
NC(=O)C=CCC(=O)C=C(O)O: NC(=O)CC=CC(=O)CC(=O)O | -6.7 | -7.1